**Geometry and vibrations of O=C(O)/C(=N\c1ncsn1)c1cc2c(cc1[N+](=O)[O-])C[C@H]2C(F)F, C13H8F2N4O4S, computed (gas phase, Å, at the energy minimum)**

Harmonic vibrations (cm^-1): 22, 36, 43, 48, 55, 64, 73, 85, 118, 133, 147, 157, 177, 204, 255, 273, 291, 304, 320, 360, 385, 416, 418, 458, 491, 499, 506, 564, 572, 576, 588, 621, 652, 670, 698, 721, 722, 779, 786, 799, 813, 827, 849, 854, 859, 873, 875, 918, 925, 955, 992, 1010, 1062, 1087, 1112, 1127, 1137, 1176, 1192, 1215, 1218, 1232, 1253, 1257, 1280, 1298, 1337, 1353, 1388, 1389, 1404, 1418, 1440, 1454, 1476, 1498, 1510, 1588, 1634, 1661, 1706, 1803, 3075, 3084, 3103, 3136, 3216, 3230, 3233, 3765
Zero-point energy: 552.6 kJ/mol
Entropy at 298.15 K (vibrations below 60 cm^-1 counted as 60): 630.4 J/(mol K)
Rotational constants (GHz): 0.328, 0.132, 0.101

32
O=C(O)/C(=N\c1ncsn1)c1cc2c(cc1[N+](=O)[O-])C[C@H]2C(F)F C13H8F2N4O4S
C -0.47 1.52 -0.27
H -1.29 -0.96 -0.46
N 2.38 1.67 0.55
C 1.92 -1.95 0.25
N -1.67 1.49 0.15
C 0.56 -2.03 -0.05
C 1.75 0.38 0.28
O 1.66 2.59 0.91
N -3.20 3.20 0.75
H -4.70 4.68 0.70
C 0.11 2.61 -1.16
S -4.14 3.73 -1.52
C 0.38 0.33 -0.04
O 3.59 1.74 0.43
C -0.24 -0.92 -0.21
H -0.09 -3.81 1.98
H 3.60 -0.63 0.67
H 0.34 -4.01 -1.05
C 0.57 -3.55 -0.08
C -4.08 3.98 0.17
C 2.56 -0.75 0.43
F -0.03 -5.54 1.00
N -2.97 2.58 -1.48
H 2.76 -3.86 -0.51
O -0.33 3.83 -0.86
H 2.37 -3.90 1.22
O 0.90 2.36 -2.03
F -1.59 -4.03 0.69
C -2.60 2.46 -0.22
C 2.10 -3.46 0.26
C -0.27 -4.20 0.98
H 0.10 4.44 -1.47